Addition of methanol to the carbonyl group with CO by substituent (computed, gas phase, 298.15 K, ±2 kJ/mol)

substituent	molecule	product	reaction enthalpy (kJ/mol)
cyano	N#CCC(=O)C[N+](=O)[O-]	COC(O)(CC#N)C[N+](=O)[O-]	-68
carbamoyl	NC(=O)CC(=O)C[N+](=O)[O-]	COC(O)(CC(N)=O)C[N+](=O)[O-]	-68
chloro	O=C(CCl)C[N+](=O)[O-]	COC(O)(CCl)C[N+](=O)[O-]	-66
bromo	O=C(CBr)C[N+](=O)[O-]	COC(O)(CBr)C[N+](=O)[O-]	-65
fluoro	O=C(CF)C[N+](=O)[O-]	COC(O)(CF)C[N+](=O)[O-]	-65
aminomethyl	NCCC(=O)C[N+](=O)[O-]	COC(O)(CCN)C[N+](=O)[O-]	-64
cyclopropyl	O=C(CC1CC1)C[N+](=O)[O-]	COC(O)(CC1CC1)C[N+](=O)[O-]	-58
hydroxy	O=C(CO)C[N+](=O)[O-]	COC(O)(CO)C[N+](=O)[O-]	-53
ethyl	CCCC(=O)C[N+](=O)[O-]	CCCC(O)(C[N+](=O)[O-])OC	-51
hydroxymethyl	O=C(CCO)C[N+](=O)[O-]	COC(O)(CCO)C[N+](=O)[O-]	-51
isopropyl	CC(C)CC(=O)C[N+](=O)[O-]	COC(O)(CC(C)C)C[N+](=O)[O-]	-46
tert-butyl	CC(C)(C)CC(=O)C[N+](=O)[O-]	COC(O)(C[N+](=O)[O-])CC(C)(C)C	-39